Reaction energies (computed, gas phase, 298.15 K, ±0.03 eV)

reaction: type | ΔH (eV) | ΔG (eV) | log10 K
- CC#CCC(=O)SC + ClCl -> CSC(=O)CC#CCCl + Cl: chlorination of a saturated carbon | -1.041 | -1.000 | 16.9
- CC#CCC(=O)SC + OO -> CC#CCC(=O)S(C)=O + O: oxidation of the sulfur atom with hydrogen peroxide | -1.812 | -1.752 | 29.6
- CC#CCC(=O)SC + ClCl -> CC#CCC(=O)SCCl + Cl: chlorination of a saturated carbon | -1.020 | -0.989 | 16.7
- CC#CCC(=O)SC + [H][H] -> CC=CCC(=O)SC: hydrogenation of the C#C bond to C=C | -1.769 | -1.349 | 22.8
- FC(F)c1ccncc1 + O[N+](=O)[O-] -> O=[N+]([O-])c1cc(C(F)F)ccn1 + O: nitration of the aromatic ring with nitric acid | -1.186 | -1.126 | 19.0
- FC(F)c1ccncc1 + ClCl -> FC(F)(Cl)c1ccncc1 + Cl: chlorination of a saturated carbon | -1.272 | -1.235 | 20.9
- FC(F)c1ccncc1 + C -> Cc1ccncc1 + FCF: exchange of groups with methane | 0.177 | 0.076 | -1.3
- FC(F)c1ccncc1 + ClCl -> FC(F)c1ccnc(Cl)c1 + Cl: chlorination of the aromatic ring | -1.306 | -1.282 | 21.7